Calculated conformers (isolated molecules, atoms numbered as in the SMILES, hydrogens last, ±0.1 kcal/mol):

N#CC[C@@H]1N[C@@H]1C1CC1:

conformer: shape | relative energy (kcal/mol)
1: C2-C3-C4-N5 153°; N5-C6-C7-C8 -5° | 0.00
2: C2-C3-C4-N5 -82°; N5-C6-C7-C8 -7° | 0.47
3: C2-C3-C4-N5 -84°; N5-C6-C7-C8 115° | 1.78
4: C2-C3-C4-N5 155°; N5-C6-C7-C8 72° | 3.33
5: C2-C3-C4-N5 157°; N5-C6-C7-C8 106° | 3.47

19
N#CC[C@@H]1N[C@@H]1C1CC1 conformer 1, 0.00 kcal/mol
N 0.2337 -3.4690 1.1839
C 0.7549 -2.4480 1.0337
C 1.3990 -1.1528 0.8087
C 1.2414 -0.7119 -0.6264
N 1.2654 0.7378 -0.8458
C 0.0230 -0.0145 -1.0931
C -1.1445 0.2737 -0.2111
C -1.0226 1.2143 0.9537
C -1.7783 1.6357 -0.2732
H 0.9472 -0.4179 1.4699
H 2.4541 -1.2348 1.0686
H 1.7495 -1.3372 -1.3499
H 1.7282 0.9514 -1.7203
H -0.2322 -0.1853 -2.1328
H -1.8190 -0.5631 -0.0866
H -0.0593 1.6754 1.1082
H -1.5859 0.9814 1.8443
H -2.8537 1.7000 -0.2206
H -1.3009 2.3650 -0.9110

19
N#CC[C@@H]1N[C@@H]1C1CC1 conformer 2, 0.47 kcal/mol
N -2.6566 -3.1655 -0.7620
C -2.1417 -2.1326 -0.8278
C -1.4611 -0.8404 -0.9297
C 0.0310 -1.0237 -1.0545
N 0.7602 -1.2405 0.1982
C 0.9908 -0.0059 -0.5663
C 0.5887 1.2780 0.0779
C -0.1729 1.2899 1.3730
C 1.2743 1.6862 1.3528
H -1.8528 -0.3124 -1.7997
H -1.6920 -0.2507 -0.0464
H 0.3397 -1.6103 -1.9111
H 1.5164 -1.8977 0.0569
H 1.9199 0.0473 -1.1231
H 0.3683 2.0758 -0.6192
H -0.4032 0.3309 1.8111
H -0.9113 2.0650 1.5114
H 1.5266 2.7265 1.4860
H 1.9756 0.9802 1.7726

19
N#CC[C@@H]1N[C@@H]1C1CC1 conformer 3, 1.78 kcal/mol
N -3.7268 1.4967 -2.0216
C -2.9583 0.9798 -1.3298
C -1.9731 0.3579 -0.4427
C -0.7220 1.1959 -0.3554
N 0.2517 0.9960 -1.4328
C 0.6018 0.6011 -0.0605
C 0.8187 -0.8471 0.1927
C 2.1908 -1.3048 0.5990
C 1.0725 -1.3016 1.6033
H -2.4240 0.2362 0.5426
H -1.7352 -0.6297 -0.8315
H -0.8864 2.2108 -0.0148
H 0.6908 1.8715 -1.6873
H 1.2859 1.2496 0.4778
H 0.2641 -1.5148 -0.4502
H 2.9540 -0.5470 0.6982
H 2.5391 -2.2559 0.2284
H 0.6638 -2.2510 1.9120
H 1.0925 -0.5435 2.3726

19
N#CC[C@@H]1N[C@@H]1C1CC1 conformer 4, 3.33 kcal/mol
N -3.1475 1.8059 -0.1285
C -2.5883 0.8512 0.2066
C -1.8538 -0.3524 0.6022
C -1.1784 -0.9904 -0.5896
N 0.0151 -1.8214 -0.3894
C 0.1420 -0.5074 -1.0466
C 0.8267 0.6520 -0.3989
C 2.3217 0.6409 -0.2508
C 1.4482 0.5765 0.9694
H -2.5513 -1.0500 1.0659
H -1.1174 -0.0654 1.3513
H -1.8626 -1.3837 -1.3301
H 0.3137 -1.7425 0.5775
H 0.3451 -0.6003 -2.1063
H 0.3909 1.6098 -0.6550
H 2.8311 -0.2681 -0.5348
H 2.8623 1.5533 -0.4471
H 1.3767 1.4523 1.5960
H 1.4258 -0.3601 1.5082

N#CC[C@@H]1N[C@H]1C1CC1:

1: C2-C3-C4-N5 39°; N5-C6-C7-C8 -51° | 0.00
2: C2-C3-C4-N5 158°; N5-C6-C7-C8 63° | 0.47
3: C2-C3-C4-N5 156°; N5-C6-C7-C8 -170° | 0.83
4: C2-C3-C4-N5 -86°; N5-C6-C7-C8 57° | 1.20
5: C2-C3-C4-N5 -83°; N5-C6-C7-C8 -168° | 1.25

19
N#CC[C@@H]1N[C@H]1C1CC1 conformer 1, 0.00 kcal/mol
N 2.8025 -2.0919 -1.4816
C 1.8365 -2.2834 -0.8761
C 0.5884 -2.4634 -0.1362
C -0.2012 -1.1760 -0.0280
N -0.2785 -0.2447 -1.1562
C 0.4537 0.1436 0.0636
C -0.1306 1.2584 0.8607
C -0.4833 2.5420 0.1651
C -1.5701 1.6351 0.6703
H -0.0003 -3.2268 -0.6461
H 0.8246 -2.8420 0.8587
H -1.1457 -1.2973 0.4877
H 0.3907 -0.5095 -1.8721
H 1.5353 0.1454 -0.0187
H 0.2657 1.3448 1.8637
H -0.3034 3.4704 0.6843
H -0.3344 2.5670 -0.9040
H -2.1276 1.9436 1.5409
H -2.1223 1.0844 -0.0760

19
N#CC[C@@H]1N[C@H]1C1CC1 conformer 2, 0.47 kcal/mol
N -3.2539 -1.2285 -1.1004
C -2.5369 -1.3811 -0.2064
C -1.5899 -1.5544 0.8968
C -0.2483 -0.9543 0.5544
N 0.5839 -0.6134 1.7129
C 0.0335 0.4601 0.8575
C 0.9266 1.2980 0.0129
C 1.7543 0.7122 -1.0970
C 0.5578 1.5628 -1.4201
H -1.4907 -2.6179 1.1127
H -1.9853 -1.0722 1.7895
H 0.2399 -1.3952 -0.3049
H 1.5592 -0.7476 1.4660
H -0.7591 1.0104 1.3519
H 1.3823 2.1234 0.5441
H 2.7337 1.1359 -1.2558
H 1.6870 -0.3460 -1.3002
H 0.7258 2.5510 -1.8184
H -0.3198 1.0568 -1.7954

19
N#CC[C@@H]1N[C@H]1C1CC1 conformer 3, 0.83 kcal/mol
N -1.0356 1.3792 3.4885
C -0.3303 0.5771 3.0465
C 0.5443 -0.4410 2.4624
C 0.0604 -0.8742 1.1016
N 1.1082 -1.4387 0.2408
C 0.4730 -0.1564 -0.1179
C -0.4330 -0.0800 -1.2903
C -0.8848 1.2700 -1.7704
C 0.0959 0.4746 -2.5843
H 0.5945 -1.2925 3.1409
H 1.5511 -0.0361 2.3697
H -0.9171 -1.3412 1.0819
H 0.7187 -2.1758 -0.3371
H 1.1386 0.6923 0.0012
H -1.1517 -0.8872 -1.3617
H -1.8946 1.3627 -2.1377
H -0.5135 2.1318 -1.2362
H -0.2488 0.0320 -3.5056
H 1.1246 0.8034 -2.5922

19
N#CC[C@@H]1N[C@H]1C1CC1 conformer 4, 1.20 kcal/mol
N 3.1919 1.0364 2.8132
C 2.5544 0.2917 2.2007
C 1.7442 -0.6259 1.3973
C 0.5985 0.0917 0.7286
N -0.6086 0.2277 1.5504
C -0.6230 -0.6483 0.3623
C -1.4408 -0.2990 -0.8313
C -1.2600 1.0027 -1.5589
C -0.8158 -0.2829 -2.1986
H 1.3469 -1.4016 2.0502
H 2.3909 -1.0987 0.6579
H 0.8849 0.9365 0.1157
H -1.0753 1.0973 1.3141
H -0.6475 -1.6992 0.6276
H -2.4581 -0.6637 -0.7830
H -2.1476 1.4787 -1.9449
H -0.4957 1.6872 -1.2223
H -1.3869 -0.6656 -3.0298
H 0.2474 -0.4649 -2.2492

C=C[C@@H](Cc1ccccc1)N/C=C/C#CC:

1: C1-C2-C3-C4 102°; C2-C3-C4-C5 178°; C3-C4-C5-C6 -107°; C2-C3-N11-C12 77°; C3-N11-C12-C13 -14° | 0.00
2: C1-C2-C3-C4 103°; C2-C3-C4-C5 179°; C3-C4-C5-C6 73°; C2-C3-N11-C12 77°; C3-N11-C12-C13 -14° | 0.01
3: C1-C2-C3-C4 -119°; C2-C3-C4-C5 72°; C3-C4-C5-C6 -84°; C2-C3-N11-C12 73°; C3-N11-C12-C13 6° | 0.22
4: C1-C2-C3-C4 -119°; C2-C3-C4-C5 73°; C3-C4-C5-C6 97°; C2-C3-N11-C12 72°; C3-N11-C12-C13 5° | 0.23
5: C1-C2-C3-C4 115°; C2-C3-C4-C5 179°; C3-C4-C5-C6 74°; C2-C3-N11-C12 63°; C3-N11-C12-C13 148° | 0.34

CC(=O)[C@@H](C)O[C@@H]1N[C@@]2(C)[C@H](C[C@@H]1OC(F)(F)F)C[C@H]2O:

1: C1-C2-C4-C5 99°; C2-C4-O6-C7 88°; C4-O6-C7-N8 -57°; C12-C13-O14-C15 134°; C13-O14-C15-F16 -62°; hydrogen bond O21-H···O3 1.90 Å | 0.00
2: C1-C2-C4-C5 -143°; C2-C4-O6-C7 157°; C4-O6-C7-N8 -68°; C12-C13-O14-C15 110°; C13-O14-C15-F16 -177°; O6 on C7 equatorial; C10 on C9 axial; C20 on C9 equatorial; C19 on C11 equatorial; O14 on C13 axial | 2.45
3: C1-C2-C4-C5 59°; C2-C4-O6-C7 68°; C4-O6-C7-N8 -132°; C12-C13-O14-C15 112°; C13-O14-C15-F16 61°; O6 on C7 equatorial; C10 on C9 axial; C20 on C9 equatorial; C19 on C11 equatorial; O14 on C13 axial; hydrogen bond O21-H···N8 2.24 Å | 2.52
4: C1-C2-C4-C5 57°; C2-C4-O6-C7 67°; C4-O6-C7-N8 -132°; C12-C13-O14-C15 130°; C13-O14-C15-F16 -61°; hydrogen bond O21-H···N8 2.19 Å | 2.78
5: C1-C2-C4-C5 95°; C2-C4-O6-C7 81°; C4-O6-C7-N8 -57°; C12-C13-O14-C15 109°; C13-O14-C15-F16 -59°; O6 on C7 equatorial; C10 on C9 axial; C20 on C9 equatorial; C19 on C11 equatorial; O14 on C13 axial | 2.94

CC(=O)[C@@H](C)O[C@@H]1N[C@]2(C)[C@@H](C[C@H]2O)C[C@H]1OC(F)(F)F:

1: C1-C2-C4-C5 59°; C2-C4-O6-C7 68°; C4-O6-C7-N8 -124°; C12-C13-O14-H38 171°; C15-C16-O17-C18 -134°; O6 on C7 axial; C10 on C9 axial; C13 on C9 axial; C12 on C11 axial; O17 on C16 axial | 0.00
2: C1-C2-C4-C5 -57°; C2-C4-O6-C7 63°; C4-O6-C7-N8 -88°; C12-C13-O14-H38 -171°; C15-C16-O17-C18 -113° | 0.11
3: C1-C2-C4-C5 60°; C2-C4-O6-C7 66°; C4-O6-C7-N8 -120°; C12-C13-O14-H38 -170°; C15-C16-O17-C18 -139°; hydrogen bond N8-H···O3 2.25 Å | 0.20
4: C1-C2-C4-C5 59°; C2-C4-O6-C7 67°; C4-O6-C7-N8 -126°; C12-C13-O14-H38 -68°; C15-C16-O17-C18 -134°; O6 on C7 axial; C10 on C9 axial; C13 on C9 axial; C12 on C11 axial; O17 on C16 axial | 0.30
5: C1-C2-C4-C5 -89°; C2-C4-O6-C7 74°; C4-O6-C7-N8 -133°; C12-C13-O14-H38 -97°; C15-C16-O17-C18 -109° | 1.15

CC(=O)[C@@H](C)O[C@@H]1N[C@]2(C)[C@H](C[C@@H]1OC(F)(F)F)C[C@H]2O:

1: C1-C2-C4-C5 94°; C2-C4-O6-C7 81°; C4-O6-C7-N8 -58°; C12-C13-O14-C15 107°; C13-O14-C15-F16 -178° | 0.00
2: C1-C2-C4-C5 97°; C2-C4-O6-C7 81°; C4-O6-C7-N8 -58°; C12-C13-O14-C15 108°; C13-O14-C15-F16 -178° | 0.71
3: C1-C2-C4-C5 -30°; C2-C4-O6-C7 82°; C4-O6-C7-N8 -98°; C12-C13-O14-C15 72°; C13-O14-C15-F16 165°; O6 on C7 axial; C10 on C9 axial; C20 on C9 axial; C19 on C11 axial; O14 on C13 equatorial | 0.84
4: C1-C2-C4-C5 58°; C2-C4-O6-C7 69°; C4-O6-C7-N8 -128°; C12-C13-O14-C15 135°; C13-O14-C15-F16 58° | 1.19
5: C1-C2-C4-C5 94°; C2-C4-O6-C7 82°; C4-O6-C7-N8 -59°; C12-C13-O14-C15 159°; C13-O14-C15-F16 93° | 2.10